**Calculated effects of one substituent (isolated molecules, 298.15 K, ±0.6 kcal/mol)**

Addition of methanol to the carbonyl group with CO

substituent,molecule,product,reaction enthalpy (kcal/mol)
chloro,O=C(CF)c1cccc(Cl)c1,COC(O)(CF)c1cccc(Cl)c1,-12.2
methylsulfonyl,CS(=O)(=O)c1cccc(C(=O)CF)c1,COC(O)(CF)c1cccc(S(C)(=O)=O)c1,-12.1
carboxy,O=C(O)c1cccc(C(=O)CF)c1,COC(O)(CF)c1cccc(C(=O)O)c1,-12.1
acetoxy,CC(=O)Oc1cccc(C(=O)CF)c1,COC(O)(CF)c1cccc(OC(C)=O)c1,-11.8
amino,Nc1cccc(C(=O)CF)c1,COC(O)(CF)c1cccc(N)c1,-11.7

Bond dissociation enthalpy

substituent,molecule,product,bond dissociation enthalpy (kcal/mol)
aminomethyl,NCCc1cccc(Cl)c1,NCCc1cc[c]c(Cl)c1 + [H],114.7
4-chlorophenyl,Clc1ccc(Cc2cccc(Cl)c2)cc1,Clc1[c]ccc(Cc2ccc(Cl)cc2)c1 + [H],114.7
cyanomethyl,N#CCCc1cccc(Cl)c1,N#CCCc1cc[c]c(Cl)c1 + [H],114.8
fluoromethyl,FCCc1cccc(Cl)c1,FCCc1cc[c]c(Cl)c1 + [H],114.8
chloromethyl,ClCCc1cccc(Cl)c1,ClCCc1cc[c]c(Cl)c1 + [H],114.8

Deprotonation enthalpy

substituent,molecule,product,deprotonation enthalpy (kcal/mol)
cyanomethyl,N#CCCC(=O)S,N#CCCC(=O)[S-],325.2
4-pyridyl,O=C(S)Cc1ccncc1,O=C([S-])Cc1ccncc1,328.0
2-hydroxyethyl,O=C(S)CCCO,O=C([S-])CCCO,328.4
propargyl,C#CCCC(=O)S,C#CCCC(=O)[S-],332.0
methoxymethyl,COCCC(=O)S,COCCC(=O)[S-],333.8